# Electron affinities of radicals (computed, isolated molecules, 298.15 K, from a machine-learned potential, ±0.7 kcal/mol)

{"radical": "CS(=O)(=O)[C]1CC(SCc2cnc(NO)s2)CCCN1", "anion": "CS(=O)(=O)[C-]1CC(SCc2cnc(NO)s2)CCCN1", "electron_affinity_kcal_per_mol": 35.4}
{"radical": "CS(=O)(=O)C1CC(SCc2cnc(N[O])s2)CCCN1", "anion": "CS(=O)(=O)C1CC(SCc2cnc(N[O-])s2)CCCN1", "electron_affinity_kcal_per_mol": 48.8}
{"radical": "CS(=O)(=O)C1CC(SCc2cnc([N]O)s2)CCCN1", "anion": "CS(=O)(=O)C1CC(SCc2cnc([N-]O)s2)CCCN1", "electron_affinity_kcal_per_mol": 53.3}
{"radical": "CS(=O)(=O)C12SCNC1(S(N)(=O)=O)CC[C]2C#N", "anion": "CS(=O)(=O)C12SCNC1(S(N)(=O)=O)CC[C-]2C#N", "electron_affinity_kcal_per_mol": 57.5}
{"radical": "[CH2]S(=O)(=O)C1CC(SCc2cnc(NO)s2)CCCN1", "anion": "[CH2-]S(=O)(=O)C1CC(SCc2cnc(NO)s2)CCCN1", "electron_affinity_kcal_per_mol": 62.1}
{"radical": "CS(=O)(=O)C12SC[N]C1(S(N)(=O)=O)CCC2C#N", "anion": "CS(=O)(=O)C12SC[N-]C1(S(N)(=O)=O)CCC2C#N", "electron_affinity_kcal_per_mol": 62.4}
{"radical": "CS(=O)(=O)[C]1CC(NC(=O)Nc2cnno2)CN1C(F)(F)F", "anion": "CS(=O)(=O)[C-]1CC(NC(=O)Nc2cnno2)CN1C(F)(F)F", "electron_affinity_kcal_per_mol": 69.3}
{"radical": "[CH2]S(=O)(=O)C1C(C(F)(F)F)C1(F)C(F)F", "anion": "[CH2-]S(=O)(=O)C1C(C(F)(F)F)C1(F)C(F)F", "electron_affinity_kcal_per_mol": 71.1}
{"radical": "[CH2]S(=O)(=O)C12SCNC1(S(N)(=O)=O)CCC2C#N", "anion": "[CH2-]S(=O)(=O)C12SCNC1(S(N)(=O)=O)CCC2C#N", "electron_affinity_kcal_per_mol": 73.2}
{"radical": "[CH2]S(=O)(=O)C1CC(NC(=O)Nc2cnno2)CN1C(F)(F)F", "anion": "[CH2-]S(=O)(=O)C1CC(NC(=O)Nc2cnno2)CN1C(F)(F)F", "electron_affinity_kcal_per_mol": 74.7}
{"radical": "CS(=O)(=O)C1CC(NC(=O)[N]c2cnno2)CN1C(F)(F)F", "anion": "CS(=O)(=O)C1CC(NC(=O)[N-]c2cnno2)CN1C(F)(F)F", "electron_affinity_kcal_per_mol": 79.9}
{"radical": "CS(=O)(=O)[C]1C(C(F)(F)F)C1(F)C(F)F", "anion": "CS(=O)(=O)[C-]1C(C(F)(F)F)C1(F)C(F)F", "electron_affinity_kcal_per_mol": 83.9}
{"radical": "CS(=O)(=O)C1CC([N]C(=O)Nc2cnno2)CN1C(F)(F)F", "anion": "CS(=O)(=O)C1CC([N-]C(=O)Nc2cnno2)CN1C(F)(F)F", "electron_affinity_kcal_per_mol": 88.0}
{"radical": "CS(=O)(=O)C12SCNC1(S([NH])(=O)=O)CCC2C#N", "anion": "CS(=O)(=O)C12SCNC1(S([NH-])(=O)=O)CCC2C#N", "electron_affinity_kcal_per_mol": 92.6}